# Bonds broken and formed (computed, isolated molecules, 298.15 K, bond dissociation enthalpies in kJ/mol, machine-learned potential, ±2 kJ/mol)

COC(=O)c1cccc(SC)n1 + OO -> COC(=O)O + CSc1cccc(O)n1
Broken: C-C in COC(=O)c1cccc(SC)n1 422.2, O-O in OO 209.5
Formed: C-O in COC(=O)O 468.3, C-O in CSc1cccc(O)n1 480.1
ΔH = 631.7 - 948.4 = -316.7 kJ/mol

COC(=O)c1ccc2nc(C=O)[nH]c2c1 + Cl -> O=Cc1nc2ccc(C(=O)OCCl)cc2[nH]1 + [H][H]
Broken: C-H in COC(=O)c1ccc2nc(C=O)[nH]c2c1 415.7, Cl-H in Cl 431.1
Formed: C-Cl in O=Cc1nc2ccc(C(=O)OCCl)cc2[nH]1 343.5, H-H in [H][H] 435.4
ΔH = 846.8 - 778.9 = 67.9 kJ/mol

COC1CC([N+](=O)[O-])CCC1=O + Br -> COC1CC(Br)CCC1=O + O=[NH+][O-]
Broken: C-N in COC1CC([N+](=O)[O-])CCC1=O 258.2, Br-H in Br 364.7
Formed: C-Br in COC1CC(Br)CCC1=O 298.9, N-H in O=[NH+][O-] 294.5
ΔH = 622.9 - 593.4 = 29.5 kJ/mol